A molecule relaxed and distorted, computed positions (Å). Atoms in the order of the SMILES, hydrogens last

C#C/C=C\N[C@H](C=C)CC:

Relaxed:
23
positions
C -0.756 -1.797 -3.324
C -1.429 -1.060 -2.639
C -2.156 -0.185 -1.791
C -1.648 0.211 -0.603
N -0.468 -0.228 -0.068
C 0.262 0.594 0.875
C 1.012 1.733 0.232
C 1.057 1.981 -1.076
C 1.210 -0.278 1.698
C 0.485 -1.307 2.552
H -0.187 -2.446 -3.942
H -3.128 0.164 -2.098
H -2.202 0.901 0.020
H 0.105 -0.763 -0.706
H -0.481 1.018 1.560
H 1.557 2.374 0.918
H 0.521 1.373 -1.791
H 1.632 2.811 -1.460
H 1.901 -0.771 1.008
H 1.817 0.375 2.327
H 1.193 -1.909 3.119
H -0.182 -0.817 3.261
H -0.114 -1.972 1.934

29.3 kcal/mol higher:
23
positions
C -0.756 -1.797 -3.324
C -1.429 -1.060 -2.639
C -1.962 -0.255 -1.730
C -1.648 0.211 -0.603
N -0.468 -0.228 -0.068
C 0.262 0.594 0.875
C 1.012 1.733 0.232
C 1.057 1.981 -1.076
C 1.210 -0.278 1.698
C 0.485 -1.307 2.552
H -0.187 -2.446 -3.942
H -3.128 0.164 -2.098
H -2.202 0.901 0.020
H 0.105 -0.763 -0.706
H -0.481 1.018 1.560
H 1.557 2.374 0.918
H 0.521 1.373 -1.791
H 1.632 2.811 -1.460
H 1.901 -0.771 1.008
H 1.817 0.375 2.327
H 1.193 -1.909 3.119
H -0.182 -0.817 3.261
H -0.114 -1.972 1.934